## Enthalpies of isomers (calculated, gas phase, 298.15 K)

### C16H20N4O3 (±0.3 kcal/mol)

| isomer | ΔH relative to the lowest isomer listed (kcal/mol) |
| --- | --- |
| O/N=C/[C@@H]1CC[C@@H](Oc2nnc[nH]2)[C@H]([C@H](O)c2ccccc2)C1 | 0.0 |
| O/N=C/[C@@H]1CC[C@@H](Oc2nnc[nH]2)[C@H]([C@@H](O)c2ccccc2)C1 | 0.3 |
| O/N=C/[C@@H]1CC[C@H](Oc2nnc[nH]2)[C@@H]([C@@H](O)c2ccccc2)C1 | 4.7 |
| O/N=C/[C@@H]1CC[C@@H](Oc2nnc[nH]2)[C@@H]([C@H](O)c2ccccc2)C1 | 5.1 |

### C11H12N2O (±0.6 kcal/mol)

| isomer | ΔH relative to the lowest isomer listed (kcal/mol) |
| --- | --- |
| CCc1nc2c(c3[nH]ccc13)CCO2 | 0.0 |
| CN(C)C(=O)Cc1ccc(C#N)cc1 | 1.9 |
| COc1nc(Cc2ccccc2)c[nH]1 | 5.8 |
| NCc1coc(Cc2ccccc2)n1 | 8.9 |
| COCCC(=N)c1ccc(C#N)cc1 | 24.7 |
| CC(=O)C/C=C/C=N/c1ccncc1 | 25.8 |
| C=C(CN)COc1ccccc1C#N | 30.0 |
| NCc1cc(Cc2ccccc2)no1 | 32.3 |
| N#C[C@@](N)(C[C@H]1CO1)c1ccccc1 | 35.0 |
| CC#CCN(C=O)Cc1ccncc1 | 41.5 |
| C#CCOC(=N)Cc1ccc(N)cc1 | 46.1 |
| N#CC[C@@H](CCc1ccccc1)N=O | 56.5 |

### C13H14F5NO4 (±0.3 kcal/mol)

| isomer | ΔH relative to the lowest isomer listed (kcal/mol) |
| --- | --- |
| CN(C[C@@H](C(F)F)[C@@H](OC(=O)O)OC(F)(F)F)c1ccccc1 | 0.0 |
| CN(C[C@@H](C(F)F)[C@H](OC(=O)O)OC(F)(F)F)c1ccccc1 | 0.4 |

### C14H16O3 (±0.3 kcal/mol)

| isomer | ΔH relative to the lowest isomer listed (kcal/mol) |
| --- | --- |
| COC(=O)[C@@H]1CC[C@H](Cc2ccccc2)C1=O | 0.0 |
| COC(=O)[C@@H]1CC[C@@H](Cc2ccccc2)C1=O | 0.2 |

### C5H13N3O3S (±0.2 kcal/mol)

| isomer | ΔH relative to the lowest isomer listed (kcal/mol) |
| --- | --- |
| NN[C@@H]1CCCO[C@H]1S(N)(=O)=O | 0.0 |
| NN[C@@H]1CCCO[C@@H]1S(N)(=O)=O | 2.7 |

### C13H13NO3 (±0.3 kcal/mol)

| isomer | ΔH relative to the lowest isomer listed (kcal/mol) |
| --- | --- |
| C=C/C=C/[C@@H](OC=C)c1ccc([N+](=O)[O-])cc1 | 0.0 |
| C=C/C=C\[C@@H](OC=C)c1ccc([N+](=O)[O-])cc1 | 1.3 |